**Calculated reaction enthalpies from bond strengths (gas phase, 298.15 K, bond dissociation enthalpies in kJ/mol, ±3 kJ/mol)**

CC(C)(C)c1cc2ccc(CO)cc2o1 + F (hydrogen fluoride) → OCF + CC(C)(C)c1cc2ccccc2o1; broken C-C in CC(C)(C)c1cc2ccc(CO)cc2o1 416.2, F-H in F (hydrogen fluoride) 570.3; formed C-F in OCF 487.8, C-H in CC(C)(C)c1cc2ccccc2o1 473.0; ΔH 986.5 - 960.8 = 25.7 kJ/mol